Distorted molecules: computed positions (Å) and forces (eV/Å, ±0.009); atoms in the order of the SMILES, hydrogens last

C=CC/C=C\[C@@H]1C[C@@H]1OC(F)(F)F

Energy above the relaxed shape: 1.309 eV

{"atoms": ["C", "C", "C", "C", "C", "C", "C", "C", "O", "C", "F", "F", "F", "H", "H", "H", "H", "H", "H", "H", "H", "H", "H", "H"],
 "positions": [[-2.63, -1.079, 0.384], [-1.976, -2.067, 0.87], [-0.645, -1.997, 1.556], [-0.241, -0.563, 1.826], [0.537, 0.215, 1.029], [1.192, -0.149, -0.241], [2.584, 0.239, -0.66], [1.393, 0.771, -1.38], [1.078, 2.12, -1.084], [-0.032, 2.542, -1.552], [-0.207, 3.944, -1.157], [-0.197, 2.493, -2.881], [-1.091, 1.909, -0.938], [-2.296, -0.09, 0.412], [-3.508, -1.295, -0.152], [-2.351, -3.034, 0.754], [0.179, -2.469, 0.953], [-0.633, -2.497, 2.436], [-0.538, -0.079, 2.701], [0.899, 1.237, 1.365], [0.879, -1.208, -0.59], [3.033, 0.887, 0.141], [3.227, -0.442, -1.092], [1.21, 0.483, -2.368]],
 "forces": [[-1.213, 1.167, -1.063], [2.385, -1.58, 1.29], [1.146, 2.269, -2.797], [1.571, 0.169, -1.988], [1.058, 1.071, 0.783], [-1.656, -4.175, -0.95], [-0.68, 2.417, 2.664], [0.556, 0.513, 1.486], [2.241, 0.207, -0.166], [-3.667, 3.32, 1.254], [0.709, -3.29, -1.149], [0.123, -0.153, 0.985], [0.704, 0.523, -1.255], [0.434, 1.35, 0.118], [-1.127, 0.032, -0.487], [-0.637, -1.473, -0.146], [-0.935, 0.263, 0.241], [-0.242, -1.655, 2.783], [-0.713, 0.372, 1.385], [-0.987, -1.211, -0.057], [0.53, 1.805, 0.476], [-0.274, -0.385, -1.306], [1.007, -1.25, -0.91], [-0.333, -0.305, -1.19]]}

C#C[C@@H]1C(=O)N[C@H]1C(F)F

Energy above the relaxed shape: 0.297 eV

{"atoms": ["C", "C", "C", "C", "O", "N", "C", "C", "F", "F", "H", "H", "H", "H", "H"],
 "positions": [[1.168, -2.303, -1.783], [0.888, -1.258, -1.216], [0.61, 0.015, -0.552], [1.5, 0.374, 0.692], [2.644, 0.484, 0.866], [0.341, 0.468, 1.476], [-0.586, 0.04, 0.472], [-1.637, 1.069, 0.139], [-2.461, 1.154, 1.262], [-2.443, 0.641, -0.871], [1.39, -3.234, -2.252], [0.581, 0.844, -1.322], [0.262, 0.535, 2.451], [-1.016, -0.952, 0.6], [-1.284, 2.005, -0.044]],
 "forces": [[-0.387, 1.169, 0.739], [0.371, -0.857, -0.477], [-0.091, 0.378, -0.797], [-3.511, -0.523, -0.792], [2.525, 0.38, 0.752], [1.46, 0.209, -0.91], [0.263, -0.062, -1.414], [-2.108, -3.237, 1.681], [0.411, 0.187, -0.569], [0.547, 0.2, 0.141], [-0.021, 0.148, 0.041], [-0.01, -0.805, 0.925], [-0.279, 0.064, 1.261], [-0.202, 0.128, 0.135], [1.032, 2.623, -0.717]]}

C=CO[C@@H](/C=C/Oc1ccccc1)N(C)C

Energy above the relaxed shape: 0.885 eV

{"atoms": ["C", "C", "O", "C", "C", "C", "O", "C", "C", "C", "C", "C", "C", "N", "C", "C", "H", "H", "H", "H", "H", "H", "H", "H", "H", "H", "H", "H", "H", "H", "H", "H", "H"],
 "positions": [[1.148, 1.704, 1.936], [0.425, 0.626, 2.433], [-0.681, 0.095, 2.116], [-1.554, 0.951, 1.188], [-1.172, 0.76, -0.283], [-0.199, -0.152, -0.617], [0.042, -0.359, -1.927], [1.363, -0.673, -2.264], [2.418, -0.343, -1.5], [3.713, -0.695, -1.854], [3.888, -1.366, -3.075], [2.796, -1.696, -3.87], [1.542, -1.328, -3.437], [-2.899, 0.633, 1.425], [-3.364, 1.05, 2.749], [-3.294, -0.734, 1.185], [2.041, 1.989, 2.388], [0.779, 2.272, 1.105], [0.863, 0.053, 3.263], [-1.365, 1.997, 1.484], [-1.7, 1.311, -0.945], [0.326, -0.742, 0.074], [2.339, 0.201, -0.539], [4.545, -0.438, -1.275], [4.937, -1.667, -3.371], [2.955, -2.218, -4.782], [0.683, -1.581, -4.063], [-3.111, 2.115, 2.918], [-2.952, 0.452, 3.533], [-4.427, 0.962, 2.815], [-2.973, -1.016, 0.174], [-4.384, -0.794, 1.218], [-2.873, -1.452, 1.912]],
 "forces": [[-2.859, -2.119, -0.04], [5.188, 2.237, 1.395], [-3.89, 0.03, -2.362], [0.56, -0.552, -0.428], [3.065, -3.342, 3.244], [-2.725, 2.581, -0.348], [1.042, -0.352, -0.751], [-2.165, 0.243, 0.224], [1.825, 1.248, 2.893], [-1.085, -0.831, -2.23], [1.935, -0.344, 0.312], [0.645, 0.501, 0.834], [-0.888, -1.076, -2.13], [-0.564, 0.401, 0.797], [0.45, 1.221, -0.599], [0.075, -0.485, -0.681], [1.206, 0.223, 0.727], [0.011, 0.206, -0.226], [0.105, 0.361, -0.226], [-0.062, -0.435, 0.089], [-1.359, 1.543, -2.13], [0.618, -0.573, 0.832], [-0.42, -0.302, -0.7], [0.876, 0.33, 0.838], [-1.411, 0.385, 0.24], [-0.099, -0.296, -0.573], [0.171, 0.155, 0.384], [-0.032, -0.6, -0.065], [0.521, -0.443, 0.649], [-0.719, -0.073, -0.184], [-0.083, -0.083, 0.32], [0.134, -0.01, 0.052], [-0.068, 0.249, -0.158]]}

Fc1ccc([C@@H](Br)C[C@H]2CO2)cc1

Energy above the relaxed shape: 0.331 eV

{"atoms": ["F", "C", "C", "C", "C", "C", "Br", "C", "C", "C", "O", "C", "C", "H", "H", "H", "H", "H", "H", "H", "H", "H", "H"],
 "positions": [[4.839, -0.959, -0.077], [3.482, -0.855, 0.044], [2.681, -1.703, -0.652], [1.306, -1.57, -0.552], [0.756, -0.651, 0.359], [-0.761, -0.539, 0.42], [-1.311, -0.947, 2.226], [-1.225, 0.813, 0.031], [-2.752, 0.916, -0.021], [-3.391, 1.573, -1.132], [-3.32, 0.195, -1.135], [1.593, 0.234, 1.022], [2.965, 0.131, 0.892], [3.137, -2.461, -1.308], [0.655, -2.254, -1.076], [-1.225, -1.283, -0.165], [-0.829, 1.083, -0.943], [-0.902, 1.592, 0.756], [-3.361, 0.787, 0.873], [-4.403, 1.997, -0.996], [-2.848, 2.092, -1.845], [1.191, 0.93, 1.717], [3.668, 0.78, 1.433]],
 "forces": [[-0.874, 0.028, 0.086], [0.979, 0.974, 0.799], [0.229, -1.051, -1.261], [-0.354, 0.123, 1.101], [-0.677, -0.413, -1.457], [1.809, 0.289, 0.749], [-0.303, -0.137, 0.633], [-1.585, 1.653, 0.776], [0.603, -0.603, -0.001], [-2.277, 1.242, 0.806], [0.124, -1.294, -0.07], [0.297, -0.551, 0.143], [1.016, -0.051, -0.141], [-0.279, 0.458, 0.377], [-0.015, 0.029, -0.116], [-0.39, -0.802, -0.735], [0.046, -0.07, -0.173], [0.147, -0.538, -0.377], [0.526, 0.044, 0.047], [0.528, -0.31, 0.027], [1.257, 0.748, -1.317], [-0.314, 0.558, 0.402], [-0.493, -0.323, -0.297]]}

Cc1ccc([C@@H]2CC[C@@H](OC(F)(F)F)C2=O)cc1

Energy above the relaxed shape: 6.058 eV

{"atoms": ["C", "C", "C", "C", "C", "C", "C", "C", "C", "O", "C", "F", "F", "F", "C", "O", "C", "C", "H", "H", "H", "H", "H", "H", "H", "H", "H", "H", "H", "H", "H"],
 "positions": [[-0.692, -4.858, -1.519], [-0.52, -3.526, -1.183], [-1.548, -2.513, -1.447], [-1.265, -1.119, -1.161], [-0.091, -0.671, -0.75], [0.002, 0.853, -0.685], [1.465, 1.3, -0.322], [1.255, 2.623, 0.31], [0.236, 2.348, 1.359], [-0.674, 3.37, 1.714], [-0.304, 4.087, 2.824], [0.798, 4.521, 2.711], [-1.138, 5.226, 2.94], [-0.555, 3.332, 3.787], [-0.747, 1.29, 0.465], [-2.008, 1.074, 0.848], [1.032, -1.661, -0.71], [0.86, -2.996, -0.783], [-1.035, -5.182, -2.553], [-1.558, -5.362, -0.779], [0.167, -5.467, -1.276], [-2.477, -3.092, -1.613], [-2.201, -0.526, -1.313], [-0.239, 1.286, -1.463], [2.102, 1.348, -1.149], [2.01, 0.648, 0.409], [2.067, 2.977, 0.897], [0.886, 3.312, -0.379], [0.323, 1.908, 2.178], [1.962, -1.214, -0.426], [1.733, -3.543, -0.873]],
 "forces": [[-3.201, -6.088, 0.73], [2.004, 7.217, 0.009], [2.988, -2.642, 2.004], [-5.139, -2.906, -1.522], [2.702, -0.819, -1.13], [5.287, -6.083, 7.631], [-0.307, -0.878, 1.01], [0.699, -0.391, 2.534], [-5.571, 1.721, -7.883], [-0.685, 1.88, -1.382], [-8.585, 0.187, -3.764], [8.246, 2.564, 0.464], [0.619, -1.769, -0.249], [0.25, -1.649, 4.522], [-6.427, 1.71, 5.057], [6.808, 0.841, -2.406], [-1.936, 3.484, 1.305], [-4.447, -0.108, -1.867], [0.427, 0.954, 1.097], [1.92, 1.151, -1.819], [0.36, -0.125, -0.083], [-0.011, 1.602, -0.325], [1.324, 0.163, 0.33], [-2.637, 3.949, -7.805], [0.764, 0.066, -1.474], [-0.942, 0.169, -0.521], [1.41, 0.681, -0.438], [-0.544, 1.423, -0.897], [2.689, -4.408, 6.774], [0.67, -0.237, -0.186], [1.265, -1.658, 0.284]]}

CC(=O)C/C=C\Cc1ccc(C#N)cc1

Energy above the relaxed shape: 1.082 eV

{"atoms": ["C", "C", "O", "C", "C", "C", "C", "C", "C", "C", "C", "C", "N", "C", "C", "H", "H", "H", "H", "H", "H", "H", "H", "H", "H", "H", "H", "H"],
 "positions": [[-1.739, -2.051, -2.641], [-0.651, -1.013, -2.598], [-0.891, 0.176, -2.589], [0.779, -1.522, -2.527], [1.066, -2.019, -1.132], [1.437, -1.249, -0.106], [1.644, 0.24, -0.137], [0.822, 0.936, 1.047], [1.197, 1.045, 2.211], [0.385, 1.633, 3.17], [-0.875, 2.109, 2.805], [-1.721, 2.718, 3.791], [-2.401, 3.204, 4.592], [-1.31, 1.995, 1.484], [-0.49, 1.403, 0.535], [-1.69, -2.584, -3.59], [-2.711, -1.582, -2.534], [-1.586, -2.784, -1.848], [1.437, -0.703, -2.805], [0.913, -2.336, -3.24], [0.935, -3.079, -0.954], [1.601, -1.724, 0.855], [1.42, 0.641, -1.123], [2.691, 0.459, 0.087], [2.177, 0.681, 2.493], [0.719, 1.731, 4.192], [-2.284, 2.373, 1.207], [-0.825, 1.313, -0.489]],
 "forces": [[0.006, -0.018, 0.038], [0.01, -0.009, -0.013], [-0.002, 0.007, 0.008], [-0.032, 0.021, 0.002], [-0.011, -0.001, -0.009], [-0.017, 0.206, 0.075], [0.056, 0.228, 1.769], [-4.432, -1.291, -13.645], [3.439, 0.526, 8.612], [-1.022, 0.658, 0.814], [0.738, -0.163, 0.731], [0.064, -0.031, 0.003], [-0.027, 0.018, 0.006], [-0.057, -0.238, -1.181], [1.027, 0.084, 2.413], [0.006, -0.002, -0.01], [-0.006, 0.008, -0.003], [-0.004, 0.014, -0.019], [0.007, 0.0, -0.01], [0.0, -0.006, -0.002], [0.001, -0.024, 0.003], [0.011, -0.018, -0.018], [-0.258, 0.244, 0.284], [0.148, -0.1, -0.144], [0.055, 0.02, 0.21], [-0.037, 0.017, 0.033], [-0.036, 0.022, 0.035], [0.376, -0.169, 0.017]]}